Calculated conformers of C=CCCSCc1ccc(C)cc1 (isolated molecules, atoms numbered as in the SMILES, hydrogens last, machine-learned potential, ±0.1 kcal/mol):

| conformer | shape | energy above the lowest (kcal/mol) |
| --- | --- | --- |
| 1 | C1-C2-C3-C4 115°; C2-C3-C4-S5 179°; C3-C4-S5-C6 68°; C4-S5-C6-C7 54°; S5-C6-C7-C8 65° | 0.00 |
| 2 | C1-C2-C3-C4 116°; C2-C3-C4-S5 -179°; C3-C4-S5-C6 93°; C4-S5-C6-C7 -57°; S5-C6-C7-C8 107° | 0.09 |
| 3 | C1-C2-C3-C4 -122°; C2-C3-C4-S5 -64°; C3-C4-S5-C6 -68°; C4-S5-C6-C7 -56°; S5-C6-C7-C8 116° | 0.36 |
| 4 | C1-C2-C3-C4 1°; C2-C3-C4-S5 180°; C3-C4-S5-C6 71°; C4-S5-C6-C7 56°; S5-C6-C7-C8 69° | 0.47 |
| 5 | C1-C2-C3-C4 128°; C2-C3-C4-S5 -57°; C3-C4-S5-C6 -64°; C4-S5-C6-C7 -56°; S5-C6-C7-C8 -63° | 0.62 |